Bonds broken and formed (computed, gas phase, 298.15 K, bond dissociation enthalpies in kcal/mol, from a machine-learned potential, ±0.6 kcal/mol)

C=CC(OCC=COC(F)(F)F)C(F)(F)F + [H][H] -> C=CCOCC=COC(F)(F)F + FC(F)F
Broken: C-C in C=CC(OCC=COC(F)(F)F)C(F)(F)F 80.1, H-H in [H][H] 104.1
Formed: C-H in C=CCOCC=COC(F)(F)F 81.0, C-H in FC(F)F 106.6
ΔH = 184.2 - 187.6 = -3.4 kcal/mol